# Vibrations, computed (isolated molecules, harmonic)

## C1CC[C@@H]2[C@@H]3OCC[C@@H]3N[C@H]2CC1, C11H19NO

Vibrational wavenumbers, cm⁻¹: 51, 74, 124, 190, 216, 219, 270, 312, 338, 385, 402, 428, 489, 518, 544, 643, 663, 721, 788, 812, 835, 850, 866, 878, 892, 916, 927, 944, 976, 1005, 1018, 1025, 1046, 1053, 1072, 1093, 1103, 1126, 1148, 1168, 1185, 1201, 1213, 1225, 1237, 1247, 1281, 1286, 1295, 1302, 1318, 1338, 1344, 1349, 1354, 1366, 1378, 1388, 1393, 1395, 1397, 1410, 1414, 1450, 1486, 1490, 1490, 1498, 1500, 1509, 1532, 2950, 3005, 3010, 3014, 3016, 3020, 3023, 3034, 3049, 3058, 3060, 3064, 3070, 3071, 3072, 3095, 3104, 3113, 3553
Zero-point energy: 184.1 kcal/mol
Entropy at 298.15 K (vibrations below 60 cm^-1 counted as 60): 431.7 J/(mol K)
Rotational constants (GHz): 1.587, 0.602, 0.502

## C1CC[C@@H]2[C@@H]3OCC[C@H]3N[C@H]2CC1, C11H19NO

Vibrational wavenumbers, cm⁻¹: 83, 108, 124, 163, 182, 240, 282, 324, 338, 386, 402, 438, 464, 516, 575, 631, 668, 704, 756, 800, 832, 839, 860, 883, 902, 926, 932, 955, 992, 1000, 1020, 1041, 1054, 1056, 1099, 1119, 1128, 1150, 1162, 1183, 1186, 1214, 1217, 1224, 1233, 1240, 1263, 1285, 1293, 1299, 1318, 1344, 1346, 1361, 1374, 1376, 1383, 1388, 1391, 1403, 1409, 1421, 1434, 1450, 1487, 1492, 1498, 1502, 1505, 1511, 1528, 2928, 2940, 2984, 3014, 3026, 3027, 3028, 3042, 3050, 3058, 3064, 3067, 3070, 3073, 3077, 3090, 3099, 3128, 3520
Zero-point energy: 184.4 kcal/mol
Entropy at 298.15 K (vibrations below 60 cm^-1 counted as 60): 427.6 J/(mol K)
Rotational constants (GHz): 1.704, 0.553, 0.451

## C1CC[C@@H]2[C@H]3OCC[C@@H]3N[C@@H]2CC1, C11H19NO

Vibrational wavenumbers, cm⁻¹: 43, 98, 128, 170, 205, 234, 292, 324, 346, 362, 378, 443, 490, 515, 561, 596, 629, 683, 729, 822, 832, 838, 854, 893, 908, 933, 936, 959, 986, 1000, 1022, 1043, 1053, 1079, 1094, 1114, 1134, 1155, 1170, 1176, 1187, 1196, 1215, 1223, 1231, 1234, 1261, 1268, 1292, 1301, 1307, 1333, 1351, 1358, 1376, 1381, 1384, 1392, 1399, 1402, 1406, 1431, 1434, 1448, 1486, 1489, 1490, 1501, 1504, 1507, 1529, 2941, 2963, 2972, 3011, 3013, 3016, 3022, 3030, 3040, 3051, 3062, 3064, 3068, 3070, 3070, 3077, 3099, 3128, 3535
Zero-point energy: 184.1 kcal/mol
Entropy at 298.15 K (vibrations below 60 cm^-1 counted as 60): 430.9 J/(mol K)
Rotational constants (GHz): 1.775, 0.522, 0.427

## C1CC[C@@H]2N[C@@H]3NCCC[C@@H]3CO[C@@H]2CC1, C13H24N2O

Vibrational wavenumbers, cm⁻¹: 46, 82, 95, 146, 171, 204, 225, 278, 283, 300, 314, 326, 348, 364, 387, 418, 459, 486, 544, 564, 575, 620, 633, 671, 730, 778, 812, 822, 833, 834, 876, 877, 909, 926, 945, 959, 972, 988, 1001, 1025, 1048, 1055, 1060, 1085, 1096, 1100, 1135, 1144, 1155, 1162, 1168, 1175, 1189, 1206, 1215, 1222, 1226, 1273, 1282, 1288, 1300, 1305, 1323, 1331, 1334, 1346, 1351, 1360, 1370, 1376, 1382, 1390, 1395, 1396, 1399, 1404, 1410, 1419, 1442, 1483, 1486, 1490, 1495, 1496, 1501, 1504, 1507, 1510, 1518, 1533, 2898, 2936, 2975, 2977, 3016, 3020, 3023, 3026, 3028, 3039, 3046, 3052, 3061, 3066, 3066, 3067, 3075, 3086, 3094, 3099, 3109, 3110, 3494, 3520
Zero-point energy: 232.4 kcal/mol
Entropy at 298.15 K (vibrations below 60 cm^-1 counted as 60): 480.8 J/(mol K)
Rotational constants (GHz): 1.243, 0.315, 0.285

## C1CC[C@@H]2N[C@@H]3NCCC[C@H]3CO[C@@H]2CC1, C13H24N2O

Vibrational wavenumbers, cm⁻¹: 58, 82, 110, 148, 183, 216, 229, 260, 273, 284, 306, 336, 352, 357, 390, 412, 457, 476, 512, 523, 548, 576, 603, 672, 734, 772, 795, 829, 848, 862, 883, 884, 899, 931, 951, 957, 972, 983, 1008, 1028, 1034, 1057, 1075, 1091, 1116, 1121, 1130, 1144, 1161, 1163, 1166, 1171, 1192, 1207, 1214, 1230, 1239, 1255, 1272, 1283, 1293, 1309, 1317, 1327, 1335, 1340, 1348, 1368, 1373, 1379, 1382, 1386, 1390, 1398, 1399, 1407, 1413, 1424, 1430, 1468, 1483, 1486, 1492, 1494, 1495, 1497, 1511, 1511, 1513, 1521, 2894, 2932, 2950, 3001, 3008, 3022, 3026, 3028, 3030, 3033, 3040, 3042, 3047, 3061, 3065, 3072, 3075, 3084, 3085, 3088, 3089, 3092, 3508, 3522
Zero-point energy: 232.0 kcal/mol
Entropy at 298.15 K (vibrations below 60 cm^-1 counted as 60): 481.5 J/(mol K)
Rotational constants (GHz): 1.177, 0.318, 0.271

## C1CC[C@@H]2N[C@H]3NCCC[C@@H]3CO[C@@H]2CC1, C13H24N2O

Vibrational wavenumbers, cm⁻¹: 63, 92, 114, 140, 155, 182, 254, 262, 286, 288, 326, 340, 355, 374, 382, 405, 445, 466, 514, 526, 546, 592, 613, 670, 727, 732, 789, 812, 846, 861, 878, 890, 895, 912, 932, 943, 962, 984, 996, 1022, 1030, 1058, 1083, 1090, 1104, 1120, 1129, 1142, 1152, 1157, 1161, 1178, 1194, 1201, 1224, 1229, 1253, 1259, 1270, 1275, 1296, 1310, 1326, 1330, 1342, 1345, 1358, 1368, 1372, 1376, 1381, 1384, 1394, 1399, 1404, 1408, 1414, 1418, 1426, 1472, 1487, 1487, 1492, 1495, 1498, 1503, 1505, 1509, 1512, 1526, 2892, 2927, 2992, 3010, 3012, 3020, 3025, 3029, 3036, 3039, 3041, 3051, 3065, 3068, 3071, 3073, 3078, 3079, 3083, 3085, 3091, 3091, 3527, 3581
Zero-point energy: 232.1 kcal/mol
Entropy at 298.15 K (vibrations below 60 cm^-1 counted as 60): 481.0 J/(mol K)
Rotational constants (GHz): 1.038, 0.358, 0.298